A relaxed molecule, computed positions (bohr). Atoms in the order of the SMILES, hydrogens last

CCc1ccc(C2CCC2)[nH]1

26
CCc1ccc(C2CCC2)[nH]1
C 3.842 -2.529 4.985
C 2.550 -4.250 3.060
C 1.965 -2.953 0.629
C 2.883 -3.312 -1.771
C 1.708 -1.498 -3.378
C 0.101 -0.071 -1.920
C -1.605 2.041 -2.590
C -1.579 4.523 -1.029
C -4.455 4.730 -1.473
C -4.478 1.866 -2.025
N 0.279 -0.980 0.509
H 4.241 -3.540 6.732
H 2.652 -0.913 5.454
H 5.611 -1.801 4.231
H 3.764 -5.858 2.639
H 0.819 -5.023 3.882
H 4.242 -4.729 -2.306
H 1.999 -1.258 -5.376
H -1.330 2.487 -4.583
H -1.162 4.136 0.953
H -0.362 6.047 -1.678
H -5.624 5.427 0.066
H -4.863 5.814 -3.174
H -5.699 1.154 -3.516
H -4.813 0.779 -0.306
H -0.680 -0.294 1.994